Tautomers (computed, gas phase, 298.15 K, machine-learned potential, ±0.02 eV)

tautomer A	tautomer B	ΔH (A to B) (eV)	ΔG (A to B) (eV)
C[Si](C)(C)CC(=N)OC=CO	C[Si](C)(C)CC(=N)OCC=O	-0.287	-0.310
N#CCOC(=N)C=C(O)O	N#CCOC(=N)CC(=O)O	-0.516	-0.566
N#CCOC(N)=CC(=O)O	N#CCOC(=N)CC(=O)O	-0.001	-0.015
N=C(C=C(O)O)OCC1CC1	N=C(CC(=O)O)OCC1CC1	-0.425	-0.472
NC(=CC(=O)O)OCC1CC1	N=C(CC(=O)O)OCC1CC1	0.031	0.007